Conformers (calculated, gas phase, atoms numbered as in the SMILES, hydrogens last, ±0.004 eV)

**S[C@@]12CCCC[C@H]1N[C@H](CNc1nncc3ccncc13)S2**

| conformer | shape | energy above the lowest (eV) |
| --- | --- | --- |
| 1 | H23-S1-C2-C3 120°; N8-C9-C10-N11 63°; C9-C10-N11-C12 75°; C10-N11-C12-N13 11°; S1 on C2 axial; S22 on C2 equatorial; N8 on C7 equatorial | 0.000 |
| 2 | H23-S1-C2-C3 114°; N8-C9-C10-N11 -169°; C9-C10-N11-C12 -71°; C10-N11-C12-N13 -9°; S1 on C2 axial; S22 on C2 equatorial; N8 on C7 equatorial | 0.024 |
| 3 | H23-S1-C2-C3 -59°; N8-C9-C10-N11 -57°; C9-C10-N11-C12 81°; C10-N11-C12-N13 -129°; S1 on C2 axial; S22 on C2 equatorial; N8 on C7 equatorial | 0.084 |
| 4 | H23-S1-C2-C3 108°; N8-C9-C10-N11 -67°; C9-C10-N11-C12 169°; C10-N11-C12-N13 -9°; S1 on C2 axial; S22 on C2 equatorial; N8 on C7 equatorial | 0.091 |
| 5 | H23-S1-C2-C3 111°; N8-C9-C10-N11 -148°; C9-C10-N11-C12 87°; C10-N11-C12-N13 12°; S1 on C2 axial; S22 on C2 equatorial; N8 on C7 equatorial | 0.107 |

**N#C[C@@]12CCCN[C@@H]1CCC[C@@H](O)C2**

| conformer | shape | energy above the lowest (eV) |
| --- | --- | --- |
| 1 | C11-C12-O13-H30 178°; C2 on C3 axial; C14 on C3 equatorial; C9 on C8 axial | 0.000 |
| 2 | C11-C12-O13-H30 60°; C2 on C3 equatorial; C14 on C3 axial; C9 on C8 equatorial | 0.024 |
| 3 | C11-C12-O13-H30 -67°; C2 on C3 axial; C14 on C3 equatorial; C9 on C8 axial | 0.091 |
| 4 | C11-C12-O13-H30 174°; C2 on C3 axial; C14 on C3 equatorial; C9 on C8 axial | 0.140 |
| 5 | C11-C12-O13-H30 61° | 0.155 |

**N#C[C@@]12CCCN[C@H]1CCC[C@@H](O)C2**

| conformer | shape | energy above the lowest (eV) |
| --- | --- | --- |
| 1 | C11-C12-O13-H30 57°; C2 on C3 axial; C14 on C3 equatorial; C9 on C8 equatorial | 0.000 |
| 2 | C11-C12-O13-H30 -33°; C2 on C3 axial; C14 on C3 equatorial; C9 on C8 equatorial | 0.109 |
| 3 | C11-C12-O13-H30 176°; C2 on C3 axial; C14 on C3 equatorial; C9 on C8 equatorial | 0.122 |
| 4 | C11-C12-O13-H30 -174°; C2 on C3 axial; C14 on C3 equatorial; C9 on C8 equatorial | 0.176 |
| 5 | C11-C12-O13-H30 -54°; C2 on C3 axial; C14 on C3 equatorial; C9 on C8 equatorial | 0.181 |